## Reaction energies, calculated (gas phase, 298.15 K, from a machine-learned potential, ±0.03 eV)

| reaction | heat of reaction (eV) |
| --- | --- |
| CC(C)(C)C1CCN=N1 + ClCl (chlorine) -> CC(C)(C)C1N=NCC1Cl + Cl (hydrogen chloride) | -1.246 |
| CC(C)(C)C1CCN=N1 + C (methane) -> CC (ethane) + CC(C)C1CCN=N1 | 0.207 |
| CC(C)C1CCN=N1 + C (methane) -> CC1CCN=N1 + CCC (propane) | 0.189 |
| CC(C)C1CCN=N1 + ClCl (chlorine) -> CC(C)C1(Cl)CCN=N1 + Cl (hydrogen chloride) | -1.350 |
| COC(=O)C1CCN=N1 + C (methane) -> CC1CCN=N1 + COC=O (methyl formate) | 0.259 |
| COC(=O)C1CCN=N1 + ClCl (chlorine) -> COC(=O)C1N=NCC1Cl + Cl (hydrogen chloride) | -1.225 |
| COC1CCN=N1 + ClCl (chlorine) -> ClCOC1CCN=N1 + Cl (hydrogen chloride) | -1.381 |
| COC1CCN=N1 + ClCl (chlorine) -> COC1N=NCC1Cl + Cl (hydrogen chloride) | -1.154 |
| COCC1CCN=N1 + C (methane) -> CC1CCN=N1 + COC (dimethyl ether) | 0.233 |
| COCC1CCN=N1 + ClCl (chlorine) -> COCC1CC(Cl)N=N1 + Cl (hydrogen chloride) | -1.247 |
| COc1ccc(C2CCN=N2)cc1 + ClCl (chlorine) -> COc1ccc(C2CCN=N2)c(Cl)c1 + Cl (hydrogen chloride) | -1.297 |
| COc1ccc(C2CCN=N2)cc1 + O[N+](=O)[O-] (nitric acid) -> COc1ccc(C2CCN=N2)c([N+](=O)[O-])c1 + O (water) | -1.258 |